Distorted molecules: computed forces (kcal/mol/Å, ±0.2) and positions (Å); atoms in the order of the SMILES, hydrogens last

CCOCCCl:

Energy above the relaxed shape: 16.9 kcal/mol

atom Fx Fy Fz x y z
C1 36.8 77.0 -5.9 2.267 0.423 -0.749
C2 -5.9 102.2 13.1 0.844 0.020 -0.961
O3 31.0 8.7 11.4 0.146 0.114 0.270
C4 4.7 -22.4 -84.6 -1.185 -0.264 0.192
C5 -32.2 11.1 17.6 -1.747 -0.193 1.534
Cl6 24.0 0.9 5.6 -3.538 -0.599 1.423
H7 -30.2 -12.5 34.2 2.920 0.468 -1.706
H8 -7.5 -51.9 -14.5 2.346 1.538 -0.350
H9 10.6 -5.9 3.3 2.703 -0.210 0.003
H10 1.3 -20.4 8.8 0.389 0.730 -1.702
H11 -13.2 -88.5 -35.7 0.882 -0.926 -1.273
H12 -1.5 -16.2 21.2 -1.674 0.418 -0.569
H13 -10.0 26.3 15.3 -1.208 -1.320 -0.252
H14 1.8 -12.1 4.8 -1.709 0.845 1.886
H15 -9.5 3.7 5.4 -1.220 -0.895 2.178

O=C/C=C\[C@H]1C[C@H]1[SiH3]:

Energy above the relaxed shape: 3.9 kcal/mol

atom Fx Fy Fz x y z
O1 -0.2 0.7 -0.2 2.589 2.263 2.502
C2 2.3 -2.0 2.1 1.844 1.822 1.651
C3 37.1 -35.2 29.9 1.798 0.404 1.290
C4 1.4 -2.0 1.1 0.988 -0.124 0.356
C5 0.1 0.9 0.2 0.014 0.582 -0.488
C6 0.0 0.3 -0.9 -0.292 0.026 -1.852
C7 -0.4 -0.1 0.2 -1.341 -0.064 -0.776
Si8 0.0 -0.1 0.2 -1.869 -1.700 -0.076
H9 -0.2 -0.3 -0.3 1.159 2.499 1.116
H10 -40.1 38.2 -32.4 2.545 -0.297 1.895
H11 -0.2 0.0 -0.1 1.052 -1.194 0.188
H12 0.0 -0.1 0.0 -0.013 1.657 -0.408
H13 0.1 -0.2 0.3 -0.440 0.732 -2.656
H14 0.0 0.0 0.0 0.218 -0.885 -2.133
H15 0.2 -0.2 -0.1 -2.138 0.666 -0.864
H16 0.0 0.0 0.0 -3.091 -2.147 -0.772
H17 0.0 0.0 0.0 -0.806 -2.702 -0.291
H18 0.0 0.1 0.0 -2.149 -1.602 1.370

OCCC1=NCCO1:

Energy above the relaxed shape: 13.1 kcal/mol

atom Fx Fy Fz x y z
O1 14.9 0.0 -35.7 0.087 2.460 -1.125
C2 -4.5 42.3 42.9 0.256 1.290 -1.970
C3 43.1 -78.7 -69.8 0.968 0.250 -1.195
C4 -78.1 33.8 60.5 0.290 -0.309 -0.056
N5 44.0 -9.0 -32.9 -0.751 0.290 0.501
C6 55.9 -28.6 2.3 -1.141 -0.452 1.670
C7 -33.1 -27.5 1.4 -0.095 -1.647 1.681
O8 9.6 5.0 -4.5 0.730 -1.435 0.529
H9 -13.9 -8.3 19.1 -0.420 2.149 -0.391
H10 6.8 2.0 -10.6 0.823 1.611 -2.818
H11 -17.7 -9.1 -10.6 -0.708 0.946 -2.261
H12 -7.3 37.2 32.5 1.141 -0.666 -1.945
H13 2.6 9.5 4.0 1.990 0.501 -0.934
H14 -32.9 -12.5 -4.5 -2.129 -0.793 1.603
H15 0.9 14.6 6.2 -1.042 0.100 2.585
H16 0.2 8.1 -3.1 0.530 -1.737 2.570
H17 9.2 21.1 2.9 -0.596 -2.643 1.537

S[C@H]1CCC=C[C@H]1[C@@H]1CO1:

Energy above the relaxed shape: 24.5 kcal/mol

atom Fx Fy Fz x y z
S1 -2.1 -4.3 2.2 -1.141 2.122 0.211
C2 33.3 2.1 -28.5 -0.368 0.654 0.966
C3 -124.2 83.7 126.1 -1.268 -0.460 1.281
C4 8.9 -21.5 -39.4 -2.183 -0.950 0.249
C5 -8.1 -8.4 -18.0 -1.299 -1.250 -0.925
C6 -1.5 0.4 0.9 -0.029 -0.845 -1.012
C7 16.9 11.9 -9.5 0.657 -0.044 0.065
C8 1.8 -2.2 -1.8 1.673 0.898 -0.517
C9 1.0 0.3 -0.8 3.078 0.510 -0.618
O10 -0.4 -0.1 0.4 2.636 1.403 0.411
H11 0.3 0.3 -0.1 -1.580 1.517 -0.900
H12 -4.0 -4.4 1.8 0.154 1.071 1.827
H13 25.3 -30.5 6.1 -0.870 -1.175 1.937
H14 45.3 -32.4 -45.0 -2.085 0.084 2.143
H15 4.1 3.6 5.7 -2.968 -0.253 -0.062
H16 1.9 1.0 2.0 -2.700 -1.860 0.560
H17 1.5 -0.2 -2.7 -1.727 -1.817 -1.742
H18 0.1 -0.1 0.2 0.557 -1.102 -1.886
H19 -0.1 0.4 0.4 1.216 -0.731 0.711
H20 0.0 -0.1 -0.1 1.296 1.646 -1.205
H21 0.2 0.0 0.2 3.708 0.963 -1.372
H22 -0.1 0.2 -0.1 3.382 -0.470 -0.269

F/C=C(/CF)C1CC1:

Energy above the relaxed shape: 5.1 kcal/mol

atom Fx Fy Fz x y z
F1 -16.4 3.1 17.6 1.170 1.767 -1.508
C2 23.9 -20.3 -22.2 0.285 1.812 -0.463
C3 -7.0 24.0 18.0 -0.005 0.732 0.256
C4 -4.5 -14.9 12.9 -0.965 0.972 1.394
F5 -6.7 -1.8 -20.1 -0.315 0.781 2.647
C6 -7.4 -43.0 -5.6 0.590 -0.589 0.116
C7 -7.0 9.3 -4.3 0.824 -1.223 -1.225
C8 38.8 57.6 -2.6 -0.333 -1.760 -0.416
H9 -5.7 15.2 -0.2 -0.117 2.780 -0.306
H10 14.7 17.7 4.0 -1.795 0.220 1.346
H11 -0.8 -8.6 -6.3 -1.341 2.002 1.437
H12 -8.2 5.3 -8.6 1.266 -0.897 0.925
H13 -1.4 -0.5 -3.3 1.711 -1.832 -1.308
H14 5.0 -10.0 10.6 0.578 -0.611 -2.103
H15 3.6 -36.9 17.6 -0.242 -2.670 0.065
H16 -20.9 4.0 -7.6 -1.300 -1.452 -0.697

N#Cc1ccc([C@H]2CC[C@@H]([C@H]3CO3)C2)cc1:

Energy above the relaxed shape: 65.5 kcal/mol

atom Fx Fy Fz x y z
N1 0.1 0.9 -0.9 0.093 5.916 1.647
C2 -0.7 0.1 6.2 0.037 4.887 1.118
C3 -0.2 28.4 24.9 -0.026 3.613 0.463
C4 -0.3 2.3 4.8 -0.255 2.454 1.204
C5 -6.2 -25.7 25.8 -0.315 1.221 0.569
C6 -26.9 -112.5 109.7 -0.139 1.121 -0.815
C7 1.9 7.9 -9.0 -0.126 -0.205 -1.537
C8 0.3 0.8 0.3 1.259 -0.880 -1.431
C9 0.1 -0.6 0.1 1.169 -1.714 -0.159
C10 0.5 0.1 -0.2 -0.232 -2.326 -0.234
C11 -0.7 -0.5 0.1 -0.834 -2.732 1.082
C12 -0.1 0.2 0.1 -0.047 -2.976 2.288
O13 0.2 -0.2 0.3 -0.785 -1.757 2.131
C14 -0.2 2.0 1.7 -1.097 -1.260 -0.959
C15 40.0 -34.9 -340.8 0.045 2.311 -1.221
C16 1.6 133.9 103.0 0.139 3.531 -0.921
H17 0.0 -0.1 -0.8 -0.388 2.522 2.274
H18 -0.8 0.1 5.0 -0.499 0.338 1.165
H19 0.3 2.4 -0.3 -0.360 -0.004 -2.582
H20 0.1 -0.1 -0.4 2.074 -0.157 -1.421
H21 -0.5 0.8 0.5 1.402 -1.538 -2.291
H22 -0.1 0.4 -0.1 1.952 -2.470 -0.093
H23 0.1 0.3 0.4 1.247 -1.070 0.718
H24 -0.1 0.0 0.0 -0.185 -3.223 -0.856
H25 0.5 0.2 0.0 -1.799 -3.226 1.014
H26 0.0 0.0 0.0 1.029 -2.859 2.252
H27 0.0 0.0 -0.3 -0.428 -3.639 3.054
H28 -0.1 -0.3 0.1 -1.805 -0.801 -0.269
H29 0.4 0.9 0.0 -1.680 -1.718 -1.757
H30 -8.9 3.8 77.7 0.210 2.233 -2.616
H31 -0.1 -10.5 -7.8 0.307 4.430 -1.495

COC[C@H]1O[C@H]1[S@](C)=O:

Energy above the relaxed shape: 10.6 kcal/mol

atom Fx Fy Fz x y z
C1 20.1 35.2 10.9 -0.193 0.409 2.533
O2 -30.3 -38.8 14.3 -1.306 -0.331 2.223
C3 -20.9 59.4 -33.2 -1.629 -0.420 0.884
C4 35.1 -0.3 27.4 -0.735 -1.273 0.062
O5 -32.5 3.1 -41.7 -0.764 -1.205 -1.318
C6 35.5 -41.5 16.0 0.404 -0.752 -0.740
S7 -35.2 11.0 -41.5 0.793 0.963 -0.830
C8 -45.6 -0.6 18.7 1.158 0.887 -2.617
O9 42.5 4.3 26.5 2.057 1.127 -0.155
H10 -2.6 -4.8 -24.5 -0.075 0.436 3.647
H11 -1.1 8.5 5.4 0.708 -0.008 2.060
H12 12.8 -14.6 3.7 -0.377 1.463 2.194
H13 1.1 -31.6 9.6 -1.653 0.645 0.435
H14 2.1 -1.1 8.8 -2.649 -0.798 0.771
H15 0.1 -13.7 2.9 -0.588 -2.255 0.461
H16 -22.0 22.4 6.2 1.306 -1.426 -0.901
H17 29.4 -25.5 -3.8 1.959 0.236 -2.770
H18 6.5 27.2 -8.0 1.408 1.863 -2.925
H19 4.9 1.4 2.1 0.253 0.546 -3.132

N#CCCCCN[N+](=O)[O-]:

Energy above the relaxed shape: 131.6 kcal/mol

atom Fx Fy Fz x y z
N1 356.5 373.2 -451.5 2.356 1.150 0.581
C2 -384.4 -417.4 449.9 1.844 0.618 1.260
C3 144.9 -87.7 -96.0 0.875 -0.421 1.912
C4 -99.7 -18.4 37.1 0.030 -1.176 0.891
C5 127.2 108.1 -15.6 -1.201 -0.368 0.439
C6 -3.6 -113.5 -113.8 -0.805 1.136 -0.271
N7 99.9 17.0 60.3 0.157 0.819 -1.531
N8 59.9 -0.8 -11.3 -0.148 -0.052 -2.534
O9 -37.2 30.0 53.1 0.753 -0.504 -3.330
O10 -59.1 -22.6 -17.7 -1.313 -0.265 -2.623
H11 -23.7 35.2 -16.4 1.555 -1.207 2.431
H12 -90.4 73.5 114.0 0.460 0.117 2.575
H13 74.3 46.7 -41.7 -0.722 -2.099 1.508
H14 2.6 -18.2 6.5 0.591 -1.457 0.008
H15 -49.8 14.7 83.7 -1.680 0.099 1.181
H16 -51.0 -48.4 -59.7 -1.854 -0.735 -0.214
H17 14.2 19.3 29.7 -0.289 1.938 0.153
H18 -5.0 6.7 21.6 -1.666 1.435 -0.879
H19 -75.4 2.4 -31.9 1.242 0.768 -1.222